# Geometry, computed (isolated molecules, Å, at the energy minimum)

13
C7H4FN
C -1.5029 0.0501 0.3192
C 1.8720 -1.2359 1.0958
H -2.0930 1.3889 -1.2347
C 0.0316 0.9792 -1.2535
C -1.2688 0.8642 -0.7755
C -0.4960 -0.6505 0.9535
C 1.0721 0.2919 -0.6428
N 2.7354 -1.8114 1.6097
H -0.7160 -1.2775 1.8038
F -2.7531 -0.0643 0.7829
H 2.0834 0.3780 -1.0096
H 0.2325 1.6086 -2.1074
C 0.8029 -0.5212 0.4588
SMILES: N#Cc1cccc(F)c1

28
C12H13FO2
H 0.2614 3.4750 -1.2076
H -1.1163 -0.4449 2.7571
O 1.4097 1.2499 1.8644
C -2.6447 -1.2974 1.5118
C -0.2745 -1.4717 1.0731
C -1.8712 -2.4754 -0.4376
H 1.9985 1.0151 -2.6818
H 0.2583 -2.5399 -0.7068
H -0.8994 0.6706 -0.7418
H -2.0767 -3.0418 -1.3350
H 2.4185 2.7389 -2.4973
H -3.9409 -2.2398 0.0812
H 1.3206 -1.2205 2.4993
C 1.6219 1.8240 -0.7322
C 1.1458 -1.1085 1.4325
H -1.8139 2.2219 -1.1632
C 2.4193 1.7636 -2.0116
H -3.4543 -0.9433 2.1341
H 1.8454 -1.7327 0.8803
C -0.5556 -2.1975 -0.0817
C 0.2664 2.4139 -0.9871
C 1.3875 0.3384 1.0814
C -1.3296 -1.0221 1.8667
C -2.9186 -2.0245 0.3576
H 2.1590 2.4223 0.0041
O 1.5271 0.4802 -0.2526
C -0.8736 1.7282 -0.9665
F 3.7298 1.4180 -1.7408
SMILES: C=C[C@H](CF)OC(=O)Cc1ccccc1